Calculated conformers of CC(C)(C)CC(=O)c1ccc(/C=N/OC#N)c2ocnc12 (isolated molecules, atoms numbered as in the SMILES, hydrogens last, ±0.004 eV):

conformer: shape | energy above the lowest (eV)
1: C1-C2-C5-C6 59°; C2-C5-C6-O7 87°; C5-C6-C8-C9 164°; C10-C11-C12-N13 -1°; C12-N13-O14-C15 180° | 0.000
2: C1-C2-C5-C6 175°; C2-C5-C6-O7 85°; C5-C6-C8-C9 167°; C10-C11-C12-N13 -179°; C12-N13-O14-C15 -179° | 0.012
3: C1-C2-C5-C6 179°; C2-C5-C6-O7 -89°; C5-C6-C8-C9 -160°; C10-C11-C12-N13 179°; C12-N13-O14-C15 179° | 0.012
4: C1-C2-C5-C6 -62°; C2-C5-C6-O7 -1°; C5-C6-C8-C9 -179°; C10-C11-C12-N13 0°; C12-N13-O14-C15 -180° | 0.017
5: C1-C2-C5-C6 -62°; C2-C5-C6-O7 0°; C5-C6-C8-C9 179°; C10-C11-C12-N13 180°; C12-N13-O14-C15 -180° | 0.029